Conformers (calculated, isolated molecules, atoms numbered as in the SMILES, hydrogens last, from a machine-learned potential, ±0.4 kJ/mol):

CC(C)[C@H]1C[C@H]([N+](=O)[O-])CC[C@H]1[Si](C)(C)C

conformer	shape	ΔE (kJ/mol)
1	C1-C2-C4-C5 174°; C5-C6-N7-O8 116°; C11-C12-Si13-C14 -149°; C2 on C4 equatorial; N7 on C6 axial; Si13 on C12 axial	0.0
2	C1-C2-C4-C5 -58°; C5-C6-N7-O8 -66°; C11-C12-Si13-C14 176°; C2 on C4 axial; N7 on C6 equatorial; Si13 on C12 equatorial	0.6
3	C1-C2-C4-C5 85°; C5-C6-N7-O8 40°; C11-C12-Si13-C14 -154°; C2 on C4 equatorial; N7 on C6 axial; Si13 on C12 axial	3.7
4	C1-C2-C4-C5 156°; C5-C6-N7-O8 107°; C11-C12-Si13-C14 -69°; C2 on C4 axial; N7 on C6 equatorial; Si13 on C12 equatorial	4.1
5	C1-C2-C4-C5 -171°; C5-C6-N7-O8 -65°; C11-C12-Si13-C14 -73°; C2 on C4 axial; N7 on C6 equatorial; Si13 on C12 equatorial	7.4

CC(C)[C@H]1C[C@H]([N+](=O)[O-])CC[C@@H]1[Si](C)(C)C

conformer	shape	ΔE (kJ/mol)
1	C1-C2-C4-C5 -62°; C5-C6-N7-O8 43°; C11-C12-Si13-C14 36°; C2 on C4 equatorial; N7 on C6 axial; Si13 on C12 equatorial	0.0
2	C1-C2-C4-C5 169°; C5-C6-N7-O8 -80°; C11-C12-Si13-C14 50°	13.6
3	C1-C2-C4-C5 158°; C5-C6-N7-O8 114°; C11-C12-Si13-C14 155°; C2 on C4 axial; N7 on C6 equatorial; Si13 on C12 axial	14.8

CC(C)[C@H]1C[C@@H]([N+](=O)[O-])CC[C@H]1[Si](C)(C)C

conformer	shape	ΔE (kJ/mol)
1	C1-C2-C4-C5 173°; C5-C6-N7-O8 -114°; C11-C12-Si13-C14 -31°; C2 on C4 equatorial; N7 on C6 equatorial; Si13 on C12 axial	0.0
2	C1-C2-C4-C5 -38°; C5-C6-N7-O8 66°; C11-C12-Si13-C14 82°; C2 on C4 equatorial; N7 on C6 equatorial; Si13 on C12 axial	9.8
3	C1-C2-C4-C5 -52°; C5-C6-N7-O8 -117°; C11-C12-Si13-C14 90°; C2 on C4 equatorial; N7 on C6 equatorial; Si13 on C12 axial	12.0

CC(C)[C@H]1C[C@H]([Si](C)(C)C)N1

conformer	shape	ΔE (kJ/mol)
1	C1-C2-C4-C5 -168°; C5-C6-Si7-C8 72°	0.0
2	C1-C2-C4-C5 72°; C5-C6-Si7-C8 -165°	4.5
3	C1-C2-C4-C5 70°; C5-C6-Si7-C8 -50°	5.0
4	C1-C2-C4-C5 75°; C5-C6-Si7-C8 -167°	7.8

CC(C)[C@H]1C[C@@H]([Si](C)(C)C)N1

conformer	shape	ΔE (kJ/mol)
1	C1-C2-C4-C5 69°; C5-C6-Si7-C8 -74°	0.0
2	C1-C2-C4-C5 71°; C5-C6-Si7-C8 46°	4.1
3	C1-C2-C4-C5 -169°; C5-C6-Si7-C8 -64°	9.6
4	C1-C2-C4-C5 70°; C5-C6-Si7-C8 176°	14.9

CC(C)[C@H]1C[C@]1(CCO)/C(C#N)=C/[N+](=O)[O-]

conformer	shape	ΔE (kJ/mol)
1	C1-C2-C4-C5 83°; C5-C6-C7-C8 -92°; C6-C7-C8-O9 57°; C7-C8-O9-H31 177°; C5-C6-C10-C11 -150°	0.0
2	C1-C2-C4-C5 84°; C5-C6-C7-C8 -86°; C6-C7-C8-O9 60°; C7-C8-O9-H31 -94°; C5-C6-C10-C11 63°	3.2
3	C1-C2-C4-C5 -155°; C5-C6-C7-C8 -94°; C6-C7-C8-O9 53°; C7-C8-O9-H31 68°; C5-C6-C10-C11 -147°	4.0
4	C1-C2-C4-C5 -168°; C5-C6-C7-C8 175°; C6-C7-C8-O9 -58°; C7-C8-O9-H31 -179°; C5-C6-C10-C11 75°	4.6
5	C1-C2-C4-C5 -173°; C5-C6-C7-C8 170°; C6-C7-C8-O9 -57°; C7-C8-O9-H31 -71°; C5-C6-C10-C11 75°	9.2